Acidities (calculated, isolated molecules, 298.15 K, machine-learned potential, ±0.5 kcal/mol)

C#Cc1coc(C#N)n1:

ion formed	atom	deprotonation enthalpy (kcal/mol)
[C-]#Cc1coc(C#N)n1	C	359.7

COC(=O)C1CCCC(C(C)C)C1:

ion formed	atom	deprotonation enthalpy (kcal/mol)
COC(=O)[C-]1CCCC(C(C)C)C1	C	370.7